Bond strengths of CS(=O)(=O)N1CC([N+](=O)[O-])CC1=O, computed (isolated molecules, 298.15 K, machine-learned potential, ±0.6 kcal/mol):

bond: radicals formed; bond dissociation enthalpy (kcal/mol)
- C-N: CS(=O)(=O)N1C[CH]CC1=O + O=[N+][O-]; 57.8
- N-S: C[S](=O)=O + O=C1CC([N+](=O)[O-])C[N]1; 76.8
- C-S: methyl radical ([CH3]) + O=C1CC([N+](=O)[O-])CN1[S](=O)=O; 79.6
- C-H: CS(=O)(=O)N1[CH]C([N+](=O)[O-])CC1=O + hydrogen atom ([H]); 93.8
- C-H: CS(=O)(=O)N1C[C]([N+](=O)[O-])CC1=O + hydrogen atom ([H]); 95.3
- C-H: CS(=O)(=O)N1CC([N+](=O)[O-])[CH]C1=O + hydrogen atom ([H]); 97.2
- C-H: [CH2]S(=O)(=O)N1CC([N+](=O)[O-])CC1=O + hydrogen atom ([H]); 105.0